**Conformers of CO[C@@H]1CC[C@@H](S(C)(=O)=O)[C@@H](C)C1, computed (isolated molecules, atoms numbered as in the SMILES, hydrogens last, from a machine-learned potential, ±0.4 kJ/mol)**

conformer,shape,ΔE (kJ/mol)
1,C1-O2-C3-C4 -163°; C5-C6-S7-C8 -73°; O2 on C3 equatorial; S7 on C6 equatorial; C12 on C11 axial,0.0
2,C1-O2-C3-C4 -72°; C5-C6-S7-C8 -148°; O2 on C3 axial; S7 on C6 axial; C12 on C11 equatorial,0.2
3,C1-O2-C3-C4 -166°; C5-C6-S7-C8 -44°; O2 on C3 axial; S7 on C6 axial; C12 on C11 equatorial,2.3
4,C1-O2-C3-C4 -74°; C5-C6-S7-C8 -45°; O2 on C3 axial; S7 on C6 axial; C12 on C11 equatorial,2.9
5,C1-O2-C3-C4 -161°; C5-C6-S7-C8 177°; O2 on C3 equatorial; S7 on C6 equatorial; C12 on C11 axial,3.0